Computed conformers (isolated molecules, atoms numbered as in the SMILES, hydrogens last, ±0.004 eV)

NCc1nc2ccc(C(N)=O)cc2[nH]1:

conformer  shape                                                                        ΔE (eV)
1          H15-N1-C2-C3 79°; N1-C2-C3-N4 -155°; C7-C8-C9-N10 -17°; C8-C9-N10-H21 -171°  0.000
2          H15-N1-C2-C3 -164°; N1-C2-C3-N4 -155°; C7-C8-C9-N10 18°; C8-C9-N10-H21 171°  0.001
3          H15-N1-C2-C3 79°; N1-C2-C3-N4 -155°; C7-C8-C9-N10 -158°; C8-C9-N10-H21 26°   0.039
4          H15-N1-C2-C3 57°; N1-C2-C3-N4 1°; C7-C8-C9-N10 18°; C8-C9-N10-H21 22°        0.087

C=C[C@@H](CN)O/C=C/COC:

conformer  shape                                                                                     ΔE (eV)
1          C1-C2-C3-C4 109°; C2-C3-C4-N5 -180°; C3-C4-N5-H18 63°; C2-C3-O6-C7 76°; C3-O6-C7-C8 2°    0.000
2          C1-C2-C3-C4 110°; C2-C3-C4-N5 -177°; C3-C4-N5-H18 -63°; C2-C3-O6-C7 76°; C3-O6-C7-C8 2°   0.006
3          C1-C2-C3-C4 103°; C2-C3-C4-N5 -66°; C3-C4-N5-H18 55°; C2-C3-O6-C7 77°; C3-O6-C7-C8 -3°    0.048
4          C1-C2-C3-C4 104°; C2-C3-C4-N5 180°; C3-C4-N5-H18 64°; C2-C3-O6-C7 76°; C3-O6-C7-C8 -2°    0.056
5          C1-C2-C3-C4 104°; C2-C3-C4-N5 -71°; C3-C4-N5-H18 -175°; C2-C3-O6-C7 158°; C3-O6-C7-C8 2°  0.078

CN(C)c1ncccc1CC(=O)O:

conformer  shape                                                                              ΔE (eV)
1          C1-N2-C4-N5 96°; C8-C9-C10-C11 104°; C9-C10-C11-O12 -117°; C10-C11-O13-H25 -3°     0.000
2          C1-N2-C4-N5 114°; C8-C9-C10-C11 132°; C9-C10-C11-O12 134°; C10-C11-O13-H25 -179°   0.069
3          C1-N2-C4-N5 -101°; C8-C9-C10-C11 -120°; C9-C10-C11-O12 38°; C10-C11-O13-H25 -177°  0.090
4          C1-N2-C4-N5 -18°; C8-C9-C10-C11 43°; C9-C10-C11-O12 3°; C10-C11-O13-H25 -179°      0.106

O=C(Nc1cccc2cccnc12)[C@@H]1SC[C@H]1S:

conformer  shape                                                                                                     ΔE (eV)
1          O1-C2-N3-C4 -2°; C2-N3-C4-C5 2°; O1-C2-C14-S15 90°; C16-C17-S18-H30 55°; hydrogen bond N3-H···N12 2.12 Å  0.000
2          O1-C2-N3-C4 0°; C2-N3-C4-C5 1°; O1-C2-C14-S15 -174°; C16-C17-S18-H30 175°                                 0.004
3          O1-C2-N3-C4 -4°; C2-N3-C4-C5 3°; O1-C2-C14-S15 89°; C16-C17-S18-H30 52°; hydrogen bond N3-H···N12 2.12 Å  0.036
4          O1-C2-N3-C4 0°; C2-N3-C4-C5 1°; O1-C2-C14-S15 170°; C16-C17-S18-H30 51°                                   0.041

CP(C)c1n[nH]c(OC(=O)[C@@H]2NCCCO2)n1:

conformer  shape                                                                                                                          ΔE (eV)
1          C1-P2-C4-N5 23°; N6-C7-O8-C9 -1°; C7-O8-C9-O10 3°; O8-C9-C11-N12 -150°; C9 on C11 equatorial; hydrogen bond N6-H···O10 2.10 Å  0.000
2          C1-P2-C4-N5 133°; N6-C7-O8-C9 2°; C7-O8-C9-O10 3°; O8-C9-C11-N12 -149°; C9 on C11 equatorial; hydrogen bond N6-H···O10 2.10 Å  0.010
3          C1-P2-C4-N5 -19°; N6-C7-O8-C9 1°; C7-O8-C9-O10 0°; O8-C9-C11-N12 54°; C9 on C11 equatorial; hydrogen bond N6-H···O10 2.10 Å    0.013
4          C1-P2-C4-N5 22°; N6-C7-O8-C9 -4°; C7-O8-C9-O10 1°; O8-C9-C11-N12 49°; C9 on C11 equatorial; hydrogen bond N6-H···O10 2.10 Å    0.014

CC(C)c1c(C(F)F)c(N(C)C)cc2ccccc12:

conformer  shape                                                   ΔE (eV)
1          C1-C2-C4-C5 114°; C4-C5-C6-F7 70°; C5-C9-N10-C11 -160°  0.000
2          C1-C2-C4-C5 -36°; C4-C5-C6-F7 83°; C5-C9-N10-C11 75°    0.124